Bond dissociation enthalpies (computed, isolated molecules, 298.15 K, ±1.8 kJ/mol):

CCCN:

bond,radicals formed,bond dissociation enthalpy (kJ/mol)
C-C,[CH2]C + [CH2]N,341
C-N,[CH2]CC + [NH2],357
C-C,[CH3] + [CH2]CN,375
C-H,CC[CH]N + [H],386
C-H,C[CH]CN + [H],415
N-H,CCC[NH] + [H],416
C-H,[CH2]CCN + [H],424

CCCNC(C)=O:

bond,radicals formed,bond dissociation enthalpy (kJ/mol)
C-C,[CH2]C + [CH2]NC(C)=O,346
C-C,CCCN[C]=O + [CH3],368
C-C,[CH3] + [CH2]CNC(C)=O,378
C-H,CC[CH]NC(C)=O + [H],391
C-N,[CH2]CC + CC([NH])=O,401
C-N,CCC[NH] + C[C]=O,402
C-H,[CH2]C(=O)NCCC + [H],412
C-H,C[CH]CNC(C)=O + [H],415
C-H,[CH2]CCNC(C)=O + [H],424
N-H,CCC[N]C(C)=O + [H],448

CCCN[N+](=O)[O-]:

bond,radicals formed,bond dissociation enthalpy (kJ/mol)
N-N,CCC[NH] + O=[N+][O-],213
C-C,[CH2]C + [CH2]N[N+](=O)[O-],351
C-C,[CH3] + [CH2]CN[N+](=O)[O-],380
C-N,[CH2]CC + [NH][N+](=O)[O-],383
C-H,CC[CH]N[N+](=O)[O-] + [H],394
C-H,C[CH]CN[N+](=O)[O-] + [H],417
N-H,CCC[N][N+](=O)[O-] + [H],420
C-H,[CH2]CCN[N+](=O)[O-] + [H],424

CCCOC:

bond,radicals formed,bond dissociation enthalpy (kJ/mol)
C-O,CCC[O] + [CH3],350
C-O,[CH2]CC + C[O],359
C-C,[CH2]C + [CH2]OC,360
C-C,[CH3] + [CH2]COC,378
C-H,CC[CH]OC + [H],399
C-H,[CH2]OCCC + [H],402
C-H,C[CH]COC + [H],417
C-H,[CH2]CCOC + [H],425

CCCOC(C)=O:

bond,radicals formed,bond dissociation enthalpy (kJ/mol)
C-C,[CH2]C + [CH2]OC(C)=O,373
C-O,[CH2]CC + CC([O])=O,374
C-C,[CH3] + [CH2]COC(C)=O,380
C-C,CCCO[C]=O + [CH3],393
C-H,CC[CH]OC(C)=O + [H],411
C-H,[CH2]C(=O)OCCC + [H],413
C-H,C[CH]COC(C)=O + [H],416
C-O,CCC[O] + C[C]=O,418
C-H,[CH2]CCOC(C)=O + [H],426

CCCOc1ccccc1:

bond,radicals formed,bond dissociation enthalpy (kJ/mol)
C-O,[CH2]CC + [O]c1ccccc1,283
C-C,[CH2]C + [CH2]Oc1ccccc1,367
C-C,[CH3] + [CH2]COc1ccccc1,380
C-H,CC[CH]Oc1ccccc1 + [H],404
C-H,C[CH]COc1ccccc1 + [H],419
C-H,[CH2]CCOc1ccccc1 + [H],425
C-O,CCC[O] + [c]1ccccc1,426
C-H,CCCOc1c[c]ccc1 + [H],470
C-H,CCCOc1[c]cccc1 + [H],471
C-H,CCCOc1cc[c]cc1 + [H],476

CCCP(C)C:

bond,radicals formed,bond dissociation enthalpy (kJ/mol)
C-P,[CH2]CC + C[P]C,303
C-P,CCC[P]C + [CH3],310
C-C,[CH2]C + [CH2]P(C)C,349
C-C,[CH3] + [CH2]CP(C)C,368
C-H,CC[CH]P(C)C + [H],400
C-H,C[CH]CP(C)C + [H],406
C-H,[CH2]P(C)CCC + [H],407
C-H,[CH2]CCP(C)C + [H],424

CCCS(C)(=O)=O:

bond,radicals formed,bond dissociation enthalpy (kJ/mol)
C-S,CCC[S](=O)=O + [CH3],299
C-S,[CH2]CC + C[S](=O)=O,302
C-C,[CH3] + [CH2]CS(C)(=O)=O,372
C-C,[CH2]C + [CH2]S(C)(=O)=O,386
C-H,C[CH]CS(C)(=O)=O + [H],406
C-H,CC[CH]S(C)(=O)=O + [H],421
C-H,[CH2]CCS(C)(=O)=O + [H],426
C-H,[CH2]S(=O)(=O)CCC + [H],438